Computed bonds broken and formed (gas phase, 298.15 K, bond dissociation enthalpies in kcal/mol, machine-learned potential, ±0.5 kcal/mol)

FC(F)c1cscn1 + CCl (chloromethane) -> CC(F)F + Clc1cscn1
Broken: C-C in FC(F)c1cscn1 107.2, C-Cl in CCl (chloromethane) 83.6
Formed: C-C in CC(F)F 97.1, C-Cl in Clc1cscn1 96.8
ΔH = 190.8 - 193.9 = -3.1 kcal/mol

ClCC1CCCCC1 (chloromethylcyclohexane) + CCl (chloromethane) -> CC1CCCCC1 (methylcyclohexane) + ClCCl (dichloromethane)
Broken: C-C in ClCC1CCCCC1 (chloromethylcyclohexane) 88.6, C-Cl in CCl (chloromethane) 83.6
Formed: C-C in CC1CCCCC1 (methylcyclohexane) 89.3, C-Cl in ClCCl (dichloromethane) 78.8
ΔH = 172.2 - 168.1 = 4.1 kcal/mol